Calculated bond dissociation enthalpies (gas phase, 298.15 K, ±0.5 kcal/mol)

O=[N+]([O-])c1cc(S)no1

bond: radicals formed | bond dissociation enthalpy (kcal/mol)
- C-N: O=[N+][O-] + Sc1c[c]on1 | 69.1
- S-H: O=[N+]([O-])c1cc([S])no1 + hydrogen atom, [H] | 85.8
- C-S: O=[N+]([O-])c1c[c]no1 + sulfanyl radical, [SH] | 92.5
- C-H: O=[N+]([O-])c1[c]c(S)no1 + hydrogen atom, [H] | 123.6

O=[N+]([O-])c1cc([N+](=O)[O-])on1

- C-N: O=[N+][O-] + O=[N+]([O-])c1c[c]no1 | 66.5
- C-N: O=[N+]([O-])c1c[c]on1 + O=[N+][O-] | 67.7
- C-H: O=[N+]([O-])c1[c]c([N+](=O)[O-])on1 + hydrogen atom, [H] | 125.8

OCc1cc(Br)on1

- C-H: O[CH]c1cc(Br)on1 + hydrogen atom, [H] | 83.2
- C-O: hydroxyl radical, [OH] + [CH2]c1cc(Br)on1 | 84.1
- C-Br: OCc1c[c]on1 + bromine atom, [Br] | 84.3
- C-C: [CH2]O + Brc1c[c]no1 | 104.7
- O-H: [O]Cc1cc(Br)on1 + hydrogen atom, [H] | 106.3
- C-H: OCc1[c]c(Br)on1 + hydrogen atom, [H] | 122.8

OCc1cc(C(F)(F)F)on1

- C-O: hydroxyl radical, [OH] + [CH2]c1cc(C(F)(F)F)on1 | 84.0
- C-H: O[CH]c1cc(C(F)(F)F)on1 + hydrogen atom, [H] | 86.0
- C-C: [CH2]O + FC(F)(F)c1c[c]no1 | 105.7
- O-H: [O]Cc1cc(C(F)(F)F)on1 + hydrogen atom, [H] | 106.5
- C-C: OCc1c[c]on1 + F[C](F)F | 111.5
- C-F: OCc1cc([C](F)F)on1 + fluorine atom, [F] | 119.0
- C-H: OCc1[c]c(C(F)(F)F)on1 + hydrogen atom, [H] | 123.0

OCc1cc(Cl)no1

- C-O: hydroxyl radical, [OH] + [CH2]c1cc(Cl)no1 | 79.4
- C-H: O[CH]c1cc(Cl)no1 + hydrogen atom, [H] | 83.3
- C-Cl: OCc1c[c]no1 + chlorine atom, [Cl] | 97.5
- O-H: [O]Cc1cc(Cl)no1 + hydrogen atom, [H] | 105.7
- C-C: [CH2]O + Clc1c[c]on1 | 106.3
- C-H: OCc1[c]c(Cl)no1 + hydrogen atom, [H] | 122.4

OCc1cc(F)on1

- C-H: O[CH]c1cc(F)on1 + hydrogen atom, [H] | 83.3
- C-O: hydroxyl radical, [OH] + [CH2]c1cc(F)on1 | 84.0
- C-C: [CH2]O + Fc1c[c]no1 | 104.7
- O-H: [O]Cc1cc(F)on1 + hydrogen atom, [H] | 106.4
- C-H: OCc1[c]c(F)on1 + hydrogen atom, [H] | 123.4
- C-F: OCc1c[c]on1 + fluorine atom, [F] | 129.2